**Bond dissociation enthalpy by substituent, computed (gas phase, 298.15 K, from a machine-learned potential, ±0.5 kcal/mol)**

substituent: molecule | product | bond dissociation enthalpy (kcal/mol)
- amino: CC(=O)C(C)CN | [CH2]C(CN)C(C)=O + [H] | 101.0
- mercapto: CC(=O)C(C)CS | [CH2]C(CS)C(C)=O + [H] | 101.2
- ethyl: CCCC(C)C(C)=O | [CH2]C(CCC)C(C)=O + [H] | 101.3
- acetyl: CC(=O)CC(C)C(C)=O | [CH2]C(CC(C)=O)C(C)=O + [H] | 101.3
- tert-butyl: CC(=O)C(C)CC(C)(C)C | [CH2]C(CC(C)(C)C)C(C)=O + [H] | 101.4
- aminomethyl: CC(=O)C(C)CCN | [CH2]C(CCN)C(C)=O + [H] | 101.4
- carboxy: CC(=O)C(C)CC(=O)O | [CH2]C(CC(=O)O)C(C)=O + [H] | 101.4
- cyclopropyl: CC(=O)C(C)CC1CC1 | [CH2]C(CC1CC1)C(C)=O + [H] | 101.5
- phenyl: CC(=O)C(C)Cc1ccccc1 | [CH2]C(Cc1ccccc1)C(C)=O + [H] | 101.8
- methoxy: COCC(C)C(C)=O | [CH2]C(COC)C(C)=O + [H] | 101.8
- cyano: CC(=O)C(C)CC#N | [CH2]C(CC#N)C(C)=O + [H] | 101.9
- acetoxy: CC(=O)OCC(C)C(C)=O | [CH2]C(COC(C)=O)C(C)=O + [H] | 102.0

- vinyl: C=CC(C)(C)CS(C)(=O)=O | C=C[C](C)CS(C)(=O)=O + [CH3] | 70.0
- cyano: CC(C)(C#N)CS(C)(=O)=O | [CH3] + C[C](C#N)CS(C)(=O)=O | 77.2
- amino: CC(C)(N)CS(C)(=O)=O | [CH3] + C[C](N)CS(C)(=O)=O | 79.1
- cyclopropyl: CC(C)(CS(C)(=O)=O)C1CC1 | [CH3] + C[C](CS(C)(=O)=O)C1CC1 | 80.5
- methoxycarbonyl: COC(=O)C(C)(C)CS(C)(=O)=O | COC(=O)[C](C)CS(C)(=O)=O + [CH3] | 80.5
- isopropyl: CC(C)C(C)(C)CS(C)(=O)=O | C[C](CS(C)(=O)=O)C(C)C + [CH3] | 81.5
- hydroxy: CC(C)(O)CS(C)(=O)=O | [CH3] + C[C](O)CS(C)(=O)=O | 82.9
- methylsulfonyl: CC(C)(CS(C)(=O)=O)S(C)(=O)=O | [CH3] + C[C](CS(C)(=O)=O)S(C)(=O)=O | 83.2
- benzyl: CC(C)(Cc1ccccc1)CS(C)(=O)=O | [CH3] + C[C](Cc1ccccc1)CS(C)(=O)=O | 84.4
- bromo: CC(C)(Br)CS(C)(=O)=O | [CH3] + C[C](Br)CS(C)(=O)=O | 84.7
- acetoxy: CC(=O)OC(C)(C)CS(C)(=O)=O | C[C](CS(C)(=O)=O)OC(C)=O + [CH3] | 86.0
- H: CC(C)CS(C)(=O)=O | [CH3] + C[CH]CS(C)(=O)=O | 86.1

- phenyl: COC(N)C(=O)OCc1ccccc1 | COC(N)C(=O)O[CH]c1ccccc1 + [H] | 87.3
- formyl: COC(N)C(=O)OCC=O | COC(N)C(=O)O[CH]C=O + [H] | 89.7
- cyano: COC(N)C(=O)OCC#N | COC(N)C(=O)O[CH]C#N + [H] | 91.0
- acetyl: COC(N)C(=O)OCC(C)=O | COC(N)C(=O)O[CH]C(C)=O + [H] | 91.9
- carboxy: COC(N)C(=O)OCC(=O)O | COC(N)C(=O)O[CH]C(=O)O + [H] | 94.1
- methylthio: COC(N)C(=O)OCSC | COC(N)C(=O)O[CH]SC + [H] | 94.2
- cyclopropyl: COC(N)C(=O)OCC1CC1 | COC(N)C(=O)O[CH]C1CC1 + [H] | 96.7
- aminomethyl: COC(N)C(=O)OCCN | COC(N)C(=O)O[CH]CN + [H] | 99.0
- tert-butyl: COC(N)C(=O)OCC(C)(C)C | COC(N)C(=O)O[CH]C(C)(C)C + [H] | 99.1
- H: COC(=O)C(N)OC | [CH2]OC(=O)C(N)OC + [H] | 99.7
- bromo: COC(N)C(=O)OCBr | COC(N)C(=O)O[CH]Br + [H] | 100.0
- trifluoromethyl: COC(N)C(=O)OCC(F)(F)F | COC(N)C(=O)O[CH]C(F)(F)F + [H] | 100.1